Calculated conformers (isolated molecules, atoms numbered as in the SMILES, hydrogens last, machine-learned potential, ±0.004 eV)

FC(F)(F)[C@H]1C[C@H](/C=C/[C@@H]2CS[C@H]3CCCN[C@@H]23)CS1:

conformer	shape	relative energy (eV)
1	F1-C2-C5-C6 65°; C6-C7-C8-C9 121°; C8-C9-C10-C11 10°; S12 on C13 axial; C10 on C18 equatorial	0.000
2	F1-C2-C5-C6 63°; C6-C7-C8-C9 -117°; C8-C9-C10-C11 4°; S12 on C13 axial; C10 on C18 equatorial	0.028
3	F1-C2-C5-C6 65°; C6-C7-C8-C9 0°; C8-C9-C10-C11 10°; S12 on C13 axial; C10 on C18 equatorial	0.046
4	F1-C2-C5-C6 -54°; C6-C7-C8-C9 -129°; C8-C9-C10-C11 10°; S12 on C13 axial; C10 on C18 equatorial	0.048
5	F1-C2-C5-C6 -58°; C6-C7-C8-C9 15°; C8-C9-C10-C11 -133°; S12 on C13 axial; C10 on C18 equatorial	0.050

FC(F)(F)[C@H]1C[C@H](/C=C\[C@@H]2CS[C@H]3CCCN[C@H]23)CS1:

conformer	shape	relative energy (eV)
1	F1-C2-C5-C6 -176°; C6-C7-C8-C9 120°; C8-C9-C10-C11 -149°; S12 on C13 equatorial; C10 on C18 equatorial	0.000
2	F1-C2-C5-C6 66°; C6-C7-C8-C9 124°; C8-C9-C10-C11 -156°; S12 on C13 equatorial; C10 on C18 equatorial	0.032
3	F1-C2-C5-C6 -176°; C6-C7-C8-C9 120°; C8-C9-C10-C11 -74°; S12 on C13 equatorial; C10 on C18 equatorial	0.085
4	F1-C2-C5-C6 -55°; C6-C7-C8-C9 16°; C8-C9-C10-C11 -156°; S12 on C13 equatorial; C10 on C18 equatorial	0.141

FC(F)(F)[C@H]1C[C@H](/C=C\[C@@H]2CS[C@H]3CCCN[C@@H]23)CS1:

conformer	shape	relative energy (eV)
1	F1-C2-C5-C6 63°; C6-C7-C8-C9 101°; C8-C9-C10-C11 -154°; S12 on C13 axial; C10 on C18 equatorial	0.000
2	F1-C2-C5-C6 -179°; C6-C7-C8-C9 95°; C8-C9-C10-C11 -145°; S12 on C13 axial; C10 on C18 equatorial	0.002
3	F1-C2-C5-C6 -57°; C6-C7-C8-C9 114°; C8-C9-C10-C11 -158°; S12 on C13 axial; C10 on C18 equatorial	0.002
4	F1-C2-C5-C6 -180°; C6-C7-C8-C9 169°; C8-C9-C10-C11 -134°; S12 on C13 axial; C10 on C18 equatorial	0.016
5	F1-C2-C5-C6 -177°; C6-C7-C8-C9 -108°; C8-C9-C10-C11 -138°; S12 on C13 axial; C10 on C18 equatorial	0.074